Computed effects of one substituent (gas phase, 298.15 K, from a machine-learned potential, ±0.5 kcal/mol)

Bond dissociation enthalpy:

| substituent | molecule | product | bond dissociation enthalpy (kcal/mol) |
| --- | --- | --- | --- |
| nitro | C=CCC(=O)c1cccc([N+](=O)[O-])c1 | C=C[CH]C(=O)c1cccc([N+](=O)[O-])c1 + [H] | 80.3 |
| hydroxymethyl | C=CCC(=O)c1cccc(CO)c1 | C=C[CH]C(=O)c1cccc(CO)c1 + [H] | 80.5 |
| dimethylamino | C=CCC(=O)c1cccc(N(C)C)c1 | C=C[CH]C(=O)c1cccc(N(C)C)c1 + [H] | 80.7 |
| acetoxy | C=CCC(=O)c1cccc(OC(C)=O)c1 | C=C[CH]C(=O)c1cccc(OC(C)=O)c1 + [H] | 80.7 |
| hydroxy | C=CCC(=O)c1cccc(O)c1 | C=C[CH]C(=O)c1cccc(O)c1 + [H] | 81.5 |

| substituent | molecule | product | bond dissociation enthalpy (kcal/mol) |
| --- | --- | --- | --- |
| carbamoyl | CC(=O)CC(N)C(=O)NCC(N)=O | CC(=O)CC(N)C([NH])=O + [CH2]C(N)=O | 97.7 |
| H | CNC(=O)C(N)CC(C)=O | [CH3] + CC(=O)CC(N)C([NH])=O | 97.9 |
| chloromethyl | CC(=O)CC(N)C(=O)NCCCl | CC(=O)CC(N)C([NH])=O + [CH2]CCl | 99.3 |
| ethyl | CCCNC(=O)C(N)CC(C)=O | [CH2]CC + CC(=O)CC(N)C([NH])=O | 99.8 |
| methoxymethyl | COCCNC(=O)C(N)CC(C)=O | [CH2]COC + CC(=O)CC(N)C([NH])=O | 101.3 |

Exchange of bromine for amino with N:

| substituent | molecule | product | reaction enthalpy (kcal/mol) |
| --- | --- | --- | --- |
| carboxy | CC(C)C(Br)CC(=O)O | CC(C)C(N)CC(=O)O + Br | 3.6 |
| trifluoromethyl | CC(C)C(Br)CC(F)(F)F | CC(C)C(N)CC(F)(F)F + Br | 3.8 |
| H | CC(C)C(C)Br | CC(C)C(C)N + Br | 6.1 |
| tert-butyl | CC(C)C(Br)CC(C)(C)C | CC(C)C(N)CC(C)(C)C + Br | 6.4 |
| methoxymethyl | COCCC(Br)C(C)C | COCCC(N)C(C)C + Br | 7.5 |